Effects of one substituent (calculated, isolated molecules, 298.15 K, machine-learned potential, ±2 kJ/mol)

**Bond dissociation enthalpy**

substituent	molecule	product	bond dissociation enthalpy (kJ/mol)
H	PCOc1ccccc1	[PH2] + [CH2]Oc1ccccc1	278.7
carboxymethyl	O=C(O)CPCOc1ccccc1	O=C(O)C[PH] + [CH2]Oc1ccccc1	289.9
aminomethyl	NCPCOc1ccccc1	NC[PH] + [CH2]Oc1ccccc1	288.2
methoxycarbonyl	COC(=O)PCOc1ccccc1	COC(=O)[PH] + [CH2]Oc1ccccc1	290.4
2-oxopropyl	CC(=O)CPCOc1ccccc1	CC(=O)C[PH] + [CH2]Oc1ccccc1	287.5
acetamido	CC(=O)NPCOc1ccccc1	CC(=O)N[PH] + [CH2]Oc1ccccc1	277.0

**Hydrogenation of the C=O bond with [H][H]**

substituent	molecule	product	reaction enthalpy (kJ/mol)
chloro	O=C(CF)CCl	OC(CF)CCl	-89.0
mercapto	O=C(CF)CS	OC(CF)CS	-78.1
hydroxymethyl	O=C(CF)CCO	OCCC(O)CF	-70.8
methoxycarbonyl	COC(=O)CC(=O)CF	COC(=O)CC(O)CF	-83.9
cyclopropyl	O=C(CF)CC1CC1	OC(CF)CC1CC1	-74.0
phenoxy	O=C(CF)COc1ccccc1	OC(CF)COc1ccccc1	-87.1
bromo	O=C(CF)CBr	OC(CF)CBr	-85.8
trifluoromethyl	O=C(CF)CC(F)(F)F	OC(CF)CC(F)(F)F	-83.4
methylsulfonyl	CS(=O)(=O)CC(=O)CF	CS(=O)(=O)CC(O)CF	-85.7
acetamido	CC(=O)NCC(=O)CF	CC(=O)NCC(O)CF	-81.2
tert-butyl	CC(C)(C)CC(=O)CF	CC(C)(C)CC(O)CF	-68.6
fluoro	O=C(CF)CF	OC(CF)CF	-88.2

**Proton affinity**

substituent	molecule	product	proton affinity (kJ/mol)
trifluoromethyl	Fc1cc(C(F)(F)F)n[nH]1	Fc1cc(C(F)(F)F)[nH+][nH]1	827.7
methoxycarbonyl	COC(=O)c1cc(F)[nH]n1	COC(=O)c1cc(F)[nH][nH+]1	875.2
ethynyl	C#Cc1cc(F)[nH]n1	C#Cc1cc(F)[nH][nH+]1	871.7
acetyl	CC(=O)c1cc(F)[nH]n1	CC(=O)c1cc(F)[nH][nH+]1	863.8
benzyl	Fc1cc(Cc2ccccc2)n[nH]1	Fc1cc(Cc2ccccc2)[nH+][nH]1	915.1
acetamido	CC(=O)Nc1cc(F)[nH]n1	CC(=O)Nc1cc(F)[nH][nH+]1	915.2
bromo	Fc1cc(Br)n[nH]1	Fc1cc(Br)[nH+][nH]1	856.0
nitro	O=[N+]([O-])c1cc(F)[nH]n1	O=[N+]([O-])c1cc(F)[nH][nH+]1	806.3
phenyl	Fc1cc(-c2ccccc2)n[nH]1	Fc1cc(-c2ccccc2)[nH+][nH]1	898.8
cyclopropyl	Fc1cc(C2CC2)n[nH]1	Fc1cc(C2CC2)[nH+][nH]1	905.3
carboxy	O=C(O)c1cc(F)[nH]n1	O=C(O)c1cc(F)[nH][nH+]1	856.9
hydroxy	Oc1cc(F)[nH]n1	Oc1cc(F)[nH][nH+]1	871.8